## Calculated geometry of COC[C@H](C(N)=O)c1ccccc1, C10H13NO2 (gas phase, Å, at the energy minimum)

Rotational constants (GHz): 1.280, 0.490, 0.437

26
C10H13NO2
H 1.276 -1.111 -0.209
O -0.353 -0.261 2.478
H 1.937 0.416 -1.794
H -2.203 -3.370 -0.963
C 0.573 -0.553 1.746
C -0.439 1.809 0.174
C -0.836 -1.307 -0.142
C 1.263 1.165 -1.396
H -1.133 3.829 0.020
C 0.436 -0.568 0.229
N 1.815 -0.833 2.217
C -0.462 3.083 -0.382
H -2.659 -2.977 0.711
H 1.938 -0.889 3.212
O -0.671 -2.655 0.234
C 0.427 0.837 -0.330
H -1.076 1.566 1.013
C -1.866 -3.385 0.078
H 1.897 2.678 -2.777
H -1.013 -1.227 -1.221
H -1.681 -0.858 0.389
H -1.661 -4.410 0.372
H 2.520 -1.214 1.618
H 0.355 4.393 -1.875
C 1.240 2.439 -1.953
C 0.375 3.402 -1.446